# Computed electron affinities of radicals (isolated molecules, 298.15 K, ±0.5 kcal/mol)

radical	anion	electron affinity (kcal/mol)
C=C[CH]C(=O)CC(C)C	C=C[CH-]C(=O)CC(C)C	42.3
C=CCC(=O)[CH]S	C=CCC(=O)[CH-]S	42.6
C=CC(=O)Cc1ccc([NH])cc1	C=CC(=O)Cc1ccc([NH-])cc1	43.5
C=CCC(=O)[CH]C(C)C	C=CCC(=O)[CH-]C(C)C	43.7
C=CCC(=O)Cc1ccc([NH])cc1	C=CCC(=O)Cc1ccc([NH-])cc1	43.9
C=C[CH]C(=O)Cc1ccc(N)cc1	C=C[CH-]C(=O)Cc1ccc(N)cc1	44.0
C=CC(=O)[CH]c1ccco1	C=CC(=O)[CH-]c1ccco1	44.3
C=CCC(=O)[CH]c1ccc(N)cc1	C=CCC(=O)[CH-]c1ccc(N)cc1	44.5
C=CC(=O)[CH]c1ccc(N)cc1	C=CC(=O)[CH-]c1ccc(N)cc1	45.6
C=C[CH]C(=O)CC1CO1	C=C[CH-]C(=O)CC1CO1	47.2
C=CC(=O)[CH]c1ccc(OC)cc1	C=CC(=O)[CH-]c1ccc(OC)cc1	48.3
C=CC(=O)[CH]c1ccc(C)cc1	C=CC(=O)[CH-]c1ccc(C)cc1	50.0
C=C[CH]C(=O)CS	C=C[CH-]C(=O)CS	50.3
C=CCC(=O)[CH]C1CO1	C=CCC(=O)[CH-]C1CO1	50.9
C=CCC(=O)C[S]	C=CCC(=O)C[S-]	59.0